Calculated vibrations (isolated molecules, harmonic):

**N#CCC(=O)C(=O)c1ccc(N)cc1, C10H8N2O2**

Vibrational wavenumbers, cm⁻¹: 26, 41, 52, 94, 110, 175, 233, 262, 271, 342, 364, 377, 382, 405, 416, 437, 473, 520, 573, 633, 656, 690, 753, 780, 831, 844, 850, 882, 940, 980, 984, 995, 1029, 1082, 1118, 1151, 1204, 1206, 1310, 1333, 1340, 1369, 1371, 1439, 1475, 1558, 1618, 1647, 1669, 1701, 1783, 2310, 3074, 3117, 3179, 3183, 3209, 3235, 3590, 3702
Zero-point energy: 427 kJ/mol
Entropy at 298.15 K (vibrations below 60 cm^-1 counted as 60): 473.8 J/(mol K)
Rotational constants (GHz): 2.078, 0.313, 0.277

**N#CCC(=O)C(=O)c1cccs1, C8H5NO2S**

Vibrational wavenumbers, cm⁻¹: 17, 43, 71, 94, 160, 180, 251, 262, 341, 380, 403, 434, 481, 570, 574, 689, 702, 737, 743, 770, 846, 879, 886, 938, 949, 973, 1067, 1097, 1116, 1208, 1262, 1307, 1366, 1394, 1434, 1453, 1552, 1694, 1788, 2311, 3077, 3118, 3228, 3250, 3261
Zero-point energy: 295 kJ/mol
Entropy at 298.15 K (vibrations below 60 cm^-1 counted as 60): 442.8 J/(mol K)
Rotational constants (GHz): 2.463, 0.416, 0.357

**N#Cc1ccc(C(=O)C(=O)C(=O)O)cc1, C10H5NO4**

Vibrational wavenumbers, cm⁻¹: 22, 34, 62, 78, 109, 150, 158, 207, 251, 302, 326, 383, 404, 405, 500, 510, 545, 551, 591, 648, 658, 703, 710, 768, 793, 824, 854, 871, 918, 983, 1005, 1038, 1112, 1129, 1199, 1219, 1231, 1311, 1326, 1343, 1400, 1438, 1544, 1610, 1657, 1738, 1765, 1845, 2284, 3199, 3207, 3218, 3219, 3701
Zero-point energy: 347 kJ/mol
Entropy at 298.15 K (vibrations below 60 cm^-1 counted as 60): 482.0 J/(mol K)
Rotational constants (GHz): 1.602, 0.282, 0.266